Conformers, calculated (gas phase, atoms numbered as in the SMILES, hydrogens last, ±0.4 kJ/mol)

**NS(=O)(=O)[C@@H]1[C@@H](CCc2ncncn2)C[C@@H]2CC[C@@H]21**

conformer	shape	ΔE (kJ/mol)
1	H20-N1-S2-O3 138°; N1-S2-C5-C6 162°; C5-C6-C7-C8 178°; C6-C7-C8-C9 60°; C7-C8-C9-N10 73°	0.0
2	H20-N1-S2-O3 -128°; N1-S2-C5-C6 -81°; C5-C6-C7-C8 180°; C6-C7-C8-C9 60°; C7-C8-C9-N10 69°	0.2
3	H20-N1-S2-O3 16°; N1-S2-C5-C6 38°; C5-C6-C7-C8 -177°; C6-C7-C8-C9 57°; C7-C8-C9-N10 -119°	1.6
4	H20-N1-S2-O3 -120°; N1-S2-C5-C6 164°; C5-C6-C7-C8 -173°; C6-C7-C8-C9 -71°; C7-C8-C9-N10 126°	3.4
5	H20-N1-S2-O3 1°; N1-S2-C5-C6 -80°; C5-C6-C7-C8 176°; C6-C7-C8-C9 179°; C7-C8-C9-N10 91°	4.0

**NS(=O)(=O)[C@@H]1[C@@H](CCc2ncncn2)C[C@@H]2CC[C@H]21**

conformer	shape	ΔE (kJ/mol)
1	H20-N1-S2-O3 -57°; N1-S2-C5-C6 -63°; C5-C6-C7-C8 -163°; C6-C7-C8-C9 66°; C7-C8-C9-N10 19°; hydrogen bond N1-H···N10 2.06 Å	0.0
2	H20-N1-S2-O3 130°; N1-S2-C5-C6 -176°; C5-C6-C7-C8 -164°; C6-C7-C8-C9 69°; C7-C8-C9-N10 78°	8.6
3	H20-N1-S2-O3 -125°; N1-S2-C5-C6 -179°; C5-C6-C7-C8 -59°; C6-C7-C8-C9 -67°; C7-C8-C9-N10 175°	9.3
4	H20-N1-S2-O3 0°; N1-S2-C5-C6 -62°; C5-C6-C7-C8 -170°; C6-C7-C8-C9 61°; C7-C8-C9-N10 -110°	10.2
5	H20-N1-S2-O3 -126°; N1-S2-C5-C6 -62°; C5-C6-C7-C8 -168°; C6-C7-C8-C9 179°; C7-C8-C9-N10 86°	11.5